## Calculated reaction enthalpies from bond strengths (gas phase, 298.15 K, bond dissociation enthalpies in kJ/mol, ±2 kJ/mol)

CSC1CCSC1 + chlorine (ClCl) → hydrogen chloride (Cl) + CSC1CSC(Cl)C1: ΔH -124 kJ/mol
  broken: H-C in CSC1CCSC1 382, Cl-Cl in chlorine (ClCl) 242
  formed: H-Cl in hydrogen chloride (Cl) 431, C-Cl in CSC1CSC(Cl)C1 317